Computed bonds broken and formed (gas phase, 298.15 K, bond dissociation enthalpies in kcal/mol, from a machine-learned potential, ±0.5 kcal/mol)

N#Cc1nc([N+](=O)[O-])cs1 + C → Cc1csc(C#N)n1 + O=[NH+][O-]: ΔH -5.1 kcal/mol
  broken: C-N in N#Cc1nc([N+](=O)[O-])cs1 68.8, C-H in C 104.7
  formed: C-C in Cc1csc(C#N)n1 108.2, N-H in O=[NH+][O-] 70.4